**Acidities (computed, isolated molecules, 298.15 K, machine-learned potential, ±2 kJ/mol)**

CC(=O)NCC(C)C:

| ion formed | atom | deprotonation enthalpy (kJ/mol) |
| --- | --- | --- |
| CC(=O)[N-]CC(C)C | N | 1505 |
| [CH2-]C(=O)NCC(C)C | C | 1579 |

CCc1cc2ccc(C(C)=O)cc2o1:

| ion formed | atom | deprotonation enthalpy (kJ/mol) |
| --- | --- | --- |
| [CH2-]C(=O)c1ccc2cc(CC)oc2c1 | C | 1520 |

OCNCO:

| ion formed | atom | deprotonation enthalpy (kJ/mol) |
| --- | --- | --- |
| [O-]CNCO | O | 1502 |
| OC[N-]CO | N | 1561 |

COC(=O)CCCCCC(C)=O:

| ion formed | atom | deprotonation enthalpy (kJ/mol) |
| --- | --- | --- |
| COC(=O)CCCC[CH-]C(C)=O | C | 1509 |
| [CH2-]C(=O)CCCCCC(=O)OC | C | 1516 |
| COC(=O)[CH-]CCCCC(C)=O | C | 1534 |